Calculated proton affinities (gas phase, 298.15 K, ±2 kJ/mol)

CN(CBr)C(=O)Cc1ccc(C#N)cc1:

ion formed                      atom  proton affinity (kJ/mol)
CN(CBr)C(=[OH+])Cc1ccc(C#N)cc1  O     875.5
CN(CBr)C(=O)Cc1ccc(C#[NH+])cc1  N     826.7

CN(CC#N)C(=O)CBr:

ion formed            atom  proton affinity (kJ/mol)
CN(CC#N)C(=[OH+])CBr  O     852.6

CN(CC#N)C(=O)CC#N:

ion formed             atom  proton affinity (kJ/mol)
CN(CC#N)C(=[OH+])CC#N  O     822.8
CN(CC#N)C(=O)CC#[NH+]  N     785.0